Bonds broken and formed (computed, gas phase, 298.15 K, bond dissociation enthalpies in kJ/mol, from a machine-learned potential, ±2 kJ/mol):

CC(C)C(O)C(=O)OCN + hydrogen chloride, Cl -> CC(C)C(O)C(=O)OC(N)Cl + hydrogen, [H][H]; broken C-H in CC(C)C(O)C(=O)OCN 411.5, Cl-H in hydrogen chloride, Cl 431.1; formed C-Cl in CC(C)C(O)C(=O)OC(N)Cl 348.1, H-H in hydrogen, [H][H] 435.4; ΔH 842.6 - 783.5 = 59.1 kJ/mol

CC#CC(C)(C)C + hydrogen peroxide, OO -> CC#CC(C)(C)O + methanol, CO; broken C-C in CC#CC(C)(C)C 321.3, O-O in hydrogen peroxide, OO 209.5; formed C-O in CC#CC(C)(C)O 349.8, C-O in methanol, CO 384.1; ΔH 530.8 - 733.9 = -203.1 kJ/mol